**Bond lengths and angles of C=C(/C=C/P(C)C)c1ccc(C)cc1 (computed, isolated molecules, atoms numbered as in the SMILES, hydrogens last)**

bond: length (Å)
C1=C2: 1.344
C2-C3: 1.466
C3=C4: 1.342
C4-P5: 1.812
P5-C6: 1.841
P5-C7: 1.840
C2-C8: 1.483
C8:C9: 1.398
C9:C10: 1.387
C10:C11: 1.397
C11-C12: 1.503
C11:C13: 1.392
C13:C14: 1.392
C14:C8: 1.393

angle: value (degrees)
C1-C2-C3: 119.4
C1-C2-C8: 120.6
C3-C2-C8: 119.9
C2-C3-C4: 126.0
C3-C4-P5: 121.7
C4-P5-C6: 98.9
C4-P5-C7: 98.8
C6-P5-C7: 98.2
C2-C8-C9: 121.2
C2-C8-C14: 120.6
C9-C8-C14: 118.3
C8-C9-C10: 120.7
C9-C10-C11: 121.1
C10-C11-C12: 120.6